## Computed conformers (isolated molecules, atoms numbered as in the SMILES, hydrogens last, machine-learned potential, ±0.4 kJ/mol)

### O=C(O)CBCCc1ccccc1

| conformer | shape | energy above the lowest (kJ/mol) |
| --- | --- | --- |
| 1 | O1-C2-O3-H14 -5°; O1-C2-C4-B5 73°; C2-C4-B5-C6 -30°; C4-B5-C6-C7 118°; B5-C6-C7-C8 -61° | 0.0 |
| 2 | O1-C2-O3-H14 0°; O1-C2-C4-B5 -87°; C2-C4-B5-C6 19°; C4-B5-C6-C7 116°; B5-C6-C7-C8 -50° | 1.4 |
| 3 | O1-C2-O3-H14 -1°; O1-C2-C4-B5 86°; C2-C4-B5-C6 -178°; C4-B5-C6-C7 115°; B5-C6-C7-C8 -60° | 3.0 |
| 4 | O1-C2-O3-H14 0°; O1-C2-C4-B5 92°; C2-C4-B5-C6 165°; C4-B5-C6-C7 155°; B5-C6-C7-C8 175° | 6.4 |
| 5 | O1-C2-O3-H14 0°; O1-C2-C4-B5 88°; C2-C4-B5-C6 160°; C4-B5-C6-C7 155°; B5-C6-C7-C8 172° | 6.4 |

### N#CC[C@@H](c1ccccc1)C(F)F

| conformer | shape | energy above the lowest (kJ/mol) |
| --- | --- | --- |
| 1 | C2-C3-C4-C5 63°; C3-C4-C5-C6 -111°; C3-C4-C11-F12 -52° | 0.0 |
| 2 | C2-C3-C4-C5 174°; C3-C4-C5-C6 52°; C3-C4-C11-F12 -180° | 3.2 |
| 3 | C2-C3-C4-C5 -53°; C3-C4-C5-C6 -101°; C3-C4-C11-F12 -54° | 6.9 |
| 4 | C2-C3-C4-C5 163°; C3-C4-C5-C6 -127°; C3-C4-C11-F12 64° | 7.7 |
| 5 | C2-C3-C4-C5 -60°; C3-C4-C5-C6 68°; C3-C4-C11-F12 174° | 13.8 |

### O=C(O)/C(=C/c1nnc[nH]1)c1cnsc1

| conformer | shape | energy above the lowest (kJ/mol) |
| --- | --- | --- |
| 1 | O1-C2-O3-H16 0°; O1-C2-C4-C5 -167°; C4-C5-C6-N7 175°; C2-C4-C11-C12 125° | 0.0 |
| 2 | O1-C2-O3-H16 0°; O1-C2-C4-C5 172°; C4-C5-C6-N7 -177°; C2-C4-C11-C12 60° | 1.1 |
| 3 | O1-C2-O3-H16 0°; O1-C2-C4-C5 13°; C4-C5-C6-N7 -27°; C2-C4-C11-C12 40° | 10.7 |
| 4 | O1-C2-O3-H16 1°; O1-C2-C4-C5 -173°; C4-C5-C6-N7 -30°; C2-C4-C11-C12 39° | 11.9 |
| 5 | O1-C2-O3-H16 -1°; O1-C2-C4-C5 0°; C4-C5-C6-N7 -1°; C2-C4-C11-C12 -126° | 15.2 |

### C[C@@H](Cc1ccc(C#N)cc1)OC(=O)CO

| conformer | shape | energy above the lowest (kJ/mol) |
| --- | --- | --- |
| 1 | C1-C2-C3-C4 -71°; C2-C3-C4-C5 103°; C1-C2-O12-C13 157°; C2-O12-C13-O14 0°; O12-C13-C15-O16 180°; hydrogen bond O16-H···O14 2.08 Å | 0.0 |
| 2 | C1-C2-C3-C4 -177°; C2-C3-C4-C5 85°; C1-C2-O12-C13 84°; C2-O12-C13-O14 -1°; O12-C13-C15-O16 179°; hydrogen bond O16-H···O14 2.08 Å | 1.1 |
| 3 | C1-C2-C3-C4 178°; C2-C3-C4-C5 83°; C1-C2-O12-C13 136°; C2-O12-C13-O14 -4°; O12-C13-C15-O16 178°; hydrogen bond O16-H···O14 2.09 Å | 1.1 |
| 4 | C1-C2-C3-C4 -66°; C2-C3-C4-C5 -74°; C1-C2-O12-C13 84°; C2-O12-C13-O14 1°; O12-C13-C15-O16 -177°; hydrogen bond O16-H···O14 2.08 Å | 3.2 |
| 5 | C1-C2-C3-C4 55°; C2-C3-C4-C5 81°; C1-C2-O12-C13 80°; C2-O12-C13-O14 1°; O12-C13-C15-O16 -180°; hydrogen bond O16-H···O14 2.08 Å | 3.8 |

### N#Cc1nnncc1C#C[C@@H](O/C=N/O)c1ccccc1

| conformer | shape | energy above the lowest (kJ/mol) |
| --- | --- | --- |
| 1 | C10-C11-O12-C13 59°; C11-O12-C13-N14 -5°; C13-N14-O15-H25 168°; C10-C11-C16-C17 157°; hydrogen bond O15-H···N1 2.14 Å | 0.0 |
| 2 | C10-C11-O12-C13 -74°; C11-O12-C13-N14 0°; C13-N14-O15-H25 -180°; C10-C11-C16-C17 -47° | 1.1 |
| 3 | C10-C11-O12-C13 -160°; C11-O12-C13-N14 3°; C13-N14-O15-H25 176°; C10-C11-C16-C17 125° | 3.1 |
| 4 | C10-C11-O12-C13 -71°; C11-O12-C13-N14 -3°; C13-N14-O15-H25 -177°; C10-C11-C16-C17 121° | 4.5 |

### N#Cc1nnncc1C#C[C@@H](O/C=N\O)c1ccccc1

| conformer | shape | energy above the lowest (kJ/mol) |
| --- | --- | --- |
| 1 | C10-C11-O12-C13 -47°; C11-O12-C13-N14 -32°; C13-N14-O15-H25 163°; C10-C11-C16-C17 119°; hydrogen bond O15-H···N1 2.22 Å | 0.0 |
| 2 | C10-C11-O12-C13 66°; C11-O12-C13-N14 -178°; C13-N14-O15-H25 -179°; C10-C11-C16-C17 -179° | 0.8 |
| 3 | C10-C11-O12-C13 67°; C11-O12-C13-N14 -177°; C13-N14-O15-H25 -180°; C10-C11-C16-C17 174° | 1.1 |